**Calculated enthalpies of isomers (gas phase, 298.15 K)**

C15H22N4OS (±0.3 kcal/mol)

isomer: relative enthalpy (kcal/mol)
C#C[C@]1(C#C[C@@H]2CCNCN2)SC[C@H]2CCN[C@@H]2N1CO: 4.3
C#C[C@]1(C#C[C@H]2CCNCN2)SC[C@@H]2CCN[C@H]2N1CO: 2.9
C#C[C@]1(C#C[C@H]2CCNCN2)SC[C@@H]2CCN[C@@H]2N1CO: 1.9
C#C[C@]1(C#C[C@H]2CCNCN2)SC[C@H]2CCN[C@H]2N1CO: 0.0

C4H9FO2 (±0.3 kcal/mol)

COC[C@H](O)CF: 32.3
CO[C@H](O)CCF: 24.0
CO[C@](C)(O)CF: 22.3
OCC[C@H](O)CF: 21.2
CC(O)(O)CCF: 8.2
CCCC(O)(O)F: 0.0

C9H15NO2 (±0.2 kcal/mol)

C=C[C@H](CC(=O)O)C[C@@H](N)C=C: 0.3
C=C[C@H](CC(=O)O)C[C@H](N)C=C: 0.0

C11H20N4O (±0.7 kcal/mol)

CNNc1cc(NC)c(C=O)n1C(C)(C)C: 42.7
CC(C)[C@H]1CCO[C@@H](NCc2c[nH]nn2)C1: 27.2
NC[C@H]1CCCC[C@@H]1Cc1ocnc1NN: 26.4
CNCC(=O)Nc1nn(C(C)(C)C)cc1C: 0.0